Bonds broken and formed, calculated (isolated molecules, 298.15 K, bond dissociation enthalpies in kJ/mol, ±1.9 kJ/mol)

CC=C=CC1CC1 + C (methane) -> CCC=C=CC1CC1 + [H][H] (hydrogen)
Broken: C-H in CC=C=CC1CC1 371.7, C-H in C (methane) 438.0
Formed: C-C in CCC=C=CC1CC1 322.9, H-H in [H][H] (hydrogen) 435.4
ΔH = 809.7 - 758.3 = 51.4 kJ/mol